## Proton affinities (computed, isolated molecules, 298.15 K, machine-learned potential, ±0.02 eV)

### O=C(O)C1CC(=O)N(C2CC2)C1

{"ion_formed": "O=C(O)C1CC(=[OH+])N(C2CC2)C1", "atom": "O", "proton_affinity_ev": 9.428}

### O=C(O)C1CC(=O)N(CO)C1

{"ion_formed": "O=C(O)C1CC(=[OH+])N(CO)C1", "atom": "O", "proton_affinity_ev": 9.248}
{"ion_formed": "O=C1CC(C(O)=[OH+])CN1CO", "atom": "O", "proton_affinity_ev": 8.784}

### O=C(O)C1CC(=O)N([N+](=O)[O-])C1

{"ion_formed": "O=C(O)C1CC(=[OH+])N([N+](=O)[O-])C1", "atom": "O", "proton_affinity_ev": 8.705}
{"ion_formed": "O=C1CC(C(O)=[OH+])CN1[N+](=O)[O-]", "atom": "O", "proton_affinity_ev": 7.935}

### O=C(O)C1CC(=O)N(c2ccccc2)C1

{"ion_formed": "O=C(O)C1CC(=[OH+])N(c2ccccc2)C1", "atom": "O", "proton_affinity_ev": 9.441}
{"ion_formed": "O=C1CC(C(O)=[OH+])CN1c1ccccc1", "atom": "O", "proton_affinity_ev": 8.425}

### O=C(O)N1CC(Br)CC1=O

{"ion_formed": "O=C(O)N1CC(Br)CC1=[OH+]", "atom": "O", "proton_affinity_ev": 8.801}
{"ion_formed": "O=C1CC(Br)CN1C(O)=[OH+]", "atom": "O", "proton_affinity_ev": 8.714}

### O=C(O)N1CC(C(F)(F)F)CC1=O

{"ion_formed": "O=C(O)N1CC(C(F)(F)F)CC1=[OH+]", "atom": "O", "proton_affinity_ev": 8.745}
{"ion_formed": "O=C1CC(C(F)(F)F)CN1C(O)=[OH+]", "atom": "O", "proton_affinity_ev": 8.652}

### O=C(O)N1CC(C2CC2)CC1=O

{"ion_formed": "O=C(O)N1CC(C2CC2)CC1=[OH+]", "atom": "O", "proton_affinity_ev": 9.038}
{"ion_formed": "O=C1CC(C2CC2)CN1C(O)=[OH+]", "atom": "O", "proton_affinity_ev": 8.922}

### O=C(O)N1CC(CO)CC1=O

{"ion_formed": "O=C(O)N1CC(CO)CC1=[OH+]", "atom": "O", "proton_affinity_ev": 9.196}
{"ion_formed": "O=C1CC(CO)CN1C(O)=[OH+]", "atom": "O", "proton_affinity_ev": 9.077}

### O=C(O)N1CC(Cc2ccccc2)CC1=O

{"ion_formed": "O=C1CC(Cc2ccccc2)CN1C(O)=[OH+]", "atom": "O", "proton_affinity_ev": 9.083}
{"ion_formed": "O=C(O)N1CC(Cc2ccccc2)CC1=[OH+]", "atom": "O", "proton_affinity_ev": 9.074}

### O=C(O)N1CC(Cl)CC1=O

{"ion_formed": "O=C(O)N1CC(Cl)CC1=[OH+]", "atom": "O", "proton_affinity_ev": 8.789}
{"ion_formed": "O=C1CC(Cl)CN1C(O)=[OH+]", "atom": "O", "proton_affinity_ev": 8.702}

### O=C(O)N1CC(F)CC1=O

{"ion_formed": "O=C(O)N1CC(F)CC1=[OH+]", "atom": "O", "proton_affinity_ev": 8.772}
{"ion_formed": "O=C1CC(F)CN1C(O)=[OH+]", "atom": "O", "proton_affinity_ev": 8.682}

### O=C(O)N1CC(O)CC1=O

{"ion_formed": "O=C(O)N1CC(O)CC1=[OH+]", "atom": "O", "proton_affinity_ev": 8.944}
{"ion_formed": "O=C1CC(O)CN1C(O)=[OH+]", "atom": "O", "proton_affinity_ev": 8.848}
{"ion_formed": "O=C(O)N1CC([OH2+])CC1=O", "atom": "O", "proton_affinity_ev": 7.425}